## Enthalpies of isomers of C15H20N2OS2 (computed, isolated molecules, 298.15 K, ±1.3 kJ/mol)

{"isomer": "O=C(Nc1ccccc1)N[C@@H]1SCC[C@H]2SCCC[C@H]12", "enthalpy_above_the_lowest_of_these_kj_per_mol": 14.0}
{"isomer": "O=C(Nc1ccccc1)N[C@@H]1SCC[C@@H]2SCCC[C@@H]21", "enthalpy_above_the_lowest_of_these_kj_per_mol": 6.5}
{"isomer": "O=C(Nc1ccccc1)N[C@@H]1SCC[C@H]2SCCC[C@@H]12", "enthalpy_above_the_lowest_of_these_kj_per_mol": 1.4}
{"isomer": "O=C(Nc1ccccc1)N[C@@H]1SCC[C@@H]2SCCC[C@H]21", "enthalpy_above_the_lowest_of_these_kj_per_mol": 0.0}